Computed reaction energies (isolated molecules, 298.15 K, ±0.03 eV):

reaction                                            reaction enthalpy (eV)  ΔG (eV)
NC(Br)C(=O)OCS + O -> NC(Br)C(=O)O + OCS            0.151                   0.076
NC(C=O)C(=O)OCF + CN -> CN=CC(N)C(=O)OCF + O        -0.259                  -0.196
NC(C=O)C(=O)OCO + O -> NC(C=O)C(=O)O + OCO          0.057                   0.033
NC(C=O)C(=O)OCS + ClCl -> NC(Cl)(C=O)C(=O)OCS + Cl  -1.299                  -1.261